# Conformers, calculated (gas phase, atoms numbered as in the SMILES, hydrogens last, from a machine-learned potential, ±0.1 kcal/mol)

## O=[N+]([O-])c1ccc(CCBr)cc1

conformer	shape	ΔE (kcal/mol)
1	O1-N2-C4-C5 -180°; C6-C7-C8-C9 89°; C7-C8-C9-Br10 -180°	0.00
2	O1-N2-C4-C5 0°; C6-C7-C8-C9 -101°; C7-C8-C9-Br10 66°	0.08

## O=C(c1ccc2ncccc2c1)n1ncnc1F

conformer	shape	ΔE (kcal/mol)
1	O1-C2-C3-C4 20°; O1-C2-N13-N14 -155°	0.00
2	O1-C2-C3-C4 151°; O1-C2-N13-N14 155°	0.31
3	O1-C2-C3-C4 -27°; O1-C2-N13-N14 -30°	2.72
4	O1-C2-C3-C4 147°; O1-C2-N13-N14 -28°	3.03

## CC(C)[C@@H](C)OO

conformer	shape	ΔE (kcal/mol)
1	C1-C2-C4-C5 69°; C2-C4-O6-O7 64°; C4-O6-O7-H19 118°	0.00
2	C1-C2-C4-C5 55°; C2-C4-O6-O7 166°; C4-O6-O7-H19 117°	0.22
3	C1-C2-C4-C5 -56°; C2-C4-O6-O7 69°; C4-O6-O7-H19 -116°	0.28
4	C1-C2-C4-C5 -58°; C2-C4-O6-O7 166°; C4-O6-O7-H19 114°	0.61
5	C1-C2-C4-C5 59°; C2-C4-O6-O7 -67°; C4-O6-O7-H19 117°	0.71

## c1ccc(-c2cccc(CC3CCC3)c2)cc1

conformer	shape	ΔE (kcal/mol)
1	C3-C4-C5-C6 -141°; C8-C9-C10-C11 88°; C9-C10-C11-C12 173°	0.00
2	C3-C4-C5-C6 -39°; C8-C9-C10-C11 83°; C9-C10-C11-C12 172°	0.08
3	C3-C4-C5-C6 142°; C8-C9-C10-C11 -98°; C9-C10-C11-C12 172°	0.14
4	C3-C4-C5-C6 138°; C8-C9-C10-C11 91°; C9-C10-C11-C12 -68°	0.17
5	C3-C4-C5-C6 141°; C8-C9-C10-C11 -92°; C9-C10-C11-C12 53°	0.41

## c1nnc2snc(C[C@@]34CCNCC[C@@H]3N4)c2n1

conformer	shape	ΔE (kcal/mol)
1	N6-C7-C8-C9 -100°; C7-C8-C9-C10 70°	0.00
2	N6-C7-C8-C9 99°; C7-C8-C9-C10 -57°	0.63
3	N6-C7-C8-C9 83°; C7-C8-C9-C10 76°	1.00
4	N6-C7-C8-C9 -82°; C7-C8-C9-C10 -60°	1.28
5	N6-C7-C8-C9 104°; C7-C8-C9-C10 -160°; hydrogen bond N16-H···N18 2.25 Å	1.70

## O=C(O)C/C=C/OCCF

conformer	shape	ΔE (kcal/mol)
1	O1-C2-O3-H11 0°; O1-C2-C4-C5 11°; C2-C4-C5-C6 126°; C5-C6-O7-C8 0°; C6-O7-C8-C9 -180°	0.00
2	O1-C2-O3-H11 0°; O1-C2-C4-C5 11°; C2-C4-C5-C6 122°; C5-C6-O7-C8 1°; C6-O7-C8-C9 179°	0.55
3	O1-C2-O3-H11 1°; O1-C2-C4-C5 -118°; C2-C4-C5-C6 113°; C5-C6-O7-C8 3°; C6-O7-C8-C9 177°	0.65
4	O1-C2-O3-H11 0°; O1-C2-C4-C5 -12°; C2-C4-C5-C6 -125°; C5-C6-O7-C8 -1°; C6-O7-C8-C9 81°	1.36
5	O1-C2-O3-H11 0°; O1-C2-C4-C5 -133°; C2-C4-C5-C6 116°; C5-C6-O7-C8 1°; C6-O7-C8-C9 79°	1.89